# Computed bond lengths and angles of O=C[C@H]1CC[C@H](NC(=O)[C@H]2CCCNC2)[C@@H](OC(F)(F)F)C1 (isolated molecules, atoms numbered as in the SMILES, hydrogens last)

bond: length (Å)
O1=C2: 1.206
C2-C3: 1.505
C3-C4: 1.532
C4-C5: 1.523
C5-C6: 1.528
C6-N7: 1.454
N7-C8: 1.364
C8=O9: 1.222
C8-C10: 1.514
C10-C11: 1.537
C11-C12: 1.523
C12-C13: 1.536
C13-N14: 1.470
N14-C15: 1.451
C6-C16: 1.525
C16-O17: 1.451
O17-C18: 1.334
C18-F19: 1.341
C18-F20: 1.338
C18-F21: 1.322
C16-C22: 1.516
C22-C3: 1.520
C15-C10: 1.551

angle: value (degrees)
O1-C2-C3: 124.7
C2-C3-C4: 109.4
C2-C3-C22: 112.1
C4-C3-C22: 110.7
C3-C4-C5: 110.4
C4-C5-C6: 111.1
C5-C6-N7: 112.2
C5-C6-C16: 111.1
N7-C6-C16: 111.6
C6-N7-C8: 123.2
N7-C8-O9: 122.5
N7-C8-C10: 114.7
O9-C8-C10: 122.8
C8-C10-C11: 111.7